A distorted molecule: calculated positions (bohr), displacements from the relaxed shape (bohr), forces (hartree/bohr, ±0.00018) and work on the way back, half of force times distance (hartree); atoms in the order of the SMILES, hydrogens last

COC[C@@H](F)C#N

atom x y z dx dy dz Fx Fy Fz work
C1 1.401 -0.333 -3.762 -0.044 0.010 0.096 -0.0161 -0.0349 -0.0688 0.0031
O2 -0.469 -0.673 -1.949 -0.068 0.130 0.037 -0.0148 -0.0300 -0.0458 0.0023
C3 0.191 0.251 0.264 -0.065 -0.049 -0.059 0.0192 0.0620 0.0668 0.0041
C4 -1.714 -0.650 2.311 0.004 -0.169 0.077 0.0043 0.0766 -0.0263 0.0075
F5 -1.412 -3.048 2.810 0.061 -0.040 0.015 0.0013 -0.0431 0.0089 -0.0010
C6 -1.307 0.952 4.642 0.134 -0.041 0.066 -0.0187 -0.1638 -0.2233 0.0053
N7 -1.309 2.136 6.279 -0.110 -0.074 -0.095 0.0064 0.1512 0.2089 0.0159
H8 0.776 -1.368 -5.737 -0.002 -0.149 -0.149 0.0114 0.0288 0.0535 0.0061
H9 3.197 -1.141 -3.294 -0.063 0.034 0.032 0.0095 -0.0106 0.0115 0.0003
H10 1.747 1.613 -4.138 0.048 -0.069 0.031 -0.0022 0.0202 -0.0044 0.0008
H11 2.100 -0.168 0.911 -0.013 0.173 -0.066 0.0061 -0.0176 -0.0011 0.0015
H12 0.418 2.462 0.251 0.132 0.093 0.058 -0.0185 -0.0299 0.0015 0.0026
H13 -3.598 -0.212 1.422 0.003 -0.029 -0.033 0.0120 -0.0091 0.0185 0.0002

Sum of the work: 0.0487 hartree. Energy above the relaxed shape: 0.0491 hartree